# Geometry (calculated, isolated molecules, Å, at the energy minimum)

## NN[C@@H]1CC[C@@H]2[C@@H](/N=C/[C@H]3OCC[C@H]4CC[C@]4(/C=N\O)S3)C[C@@H]2S1, C16H26N4O2S2

Rotational constants (GHz): 0.659, 0.066, 0.065

50
C16H26N4O2S2
H 1.194 1.456 -0.775
S -4.106 1.138 3.290
C 3.339 -1.113 -3.147
C 3.065 1.502 -3.080
C 1.425 0.394 -0.861
H -2.909 -2.172 2.650
H -1.597 -0.568 3.755
C -3.457 -1.694 1.837
H -2.406 1.619 1.781
H 2.241 2.131 -2.732
H 4.277 1.580 -4.917
H 4.448 1.095 0.031
N -4.146 -1.199 4.665
C 3.260 1.757 -4.588
H -3.628 0.161 5.989
C -1.369 0.120 2.944
H -2.962 -0.225 0.317
H 1.308 0.861 -5.096
H -5.393 -2.282 2.569
C -1.163 -0.637 1.607
C 4.189 1.545 -2.073
C 3.642 1.294 -0.673
S 0.889 -0.188 -2.537
H 2.666 -0.158 -5.627
H 5.748 -1.043 -4.908
H 2.984 -1.815 -2.405
H -0.793 -1.666 1.666
H -3.521 -2.423 1.027
H -5.429 -0.836 1.569
H -5.869 -0.243 3.880
C 2.329 0.556 -4.882
C 0.599 -0.371 0.124
H 3.089 2.170 -0.322
H 4.673 2.526 -2.080
H 0.905 -1.407 0.302
N -0.395 0.174 0.688
H -0.585 0.814 3.236
C -2.684 -0.478 1.339
H -5.213 -0.188 6.043
O 2.783 0.150 -0.602
N -4.288 -0.606 5.950
N 4.444 -1.489 -3.665
H 4.947 0.804 -2.327
O 4.955 -0.589 -4.614
C -4.837 -0.493 3.594
C -4.857 -1.357 2.338
C 2.462 0.095 -3.398
H -4.523 -2.137 4.737
H 2.920 2.727 -4.944
C -2.653 0.711 2.327

## NN[C@@H]1CC[C@@H]2[C@H](O)[C@@H](S(N)(=O)=O)O[C@@H]21, C7H15N3O4S

Rotational constants (GHz): 0.867, 0.415, 0.322

30
C7H15N3O4S
H -2.136 -1.629 -0.160
H -0.096 2.645 0.271
S 2.381 -1.220 -1.190
H 1.480 -0.568 0.865
H -0.703 2.762 -1.833
C -1.594 1.325 0.401
C -1.207 0.814 1.784
H -1.456 0.265 -1.531
H 4.341 -0.361 -0.601
H 1.119 -3.251 0.642
O 2.912 -2.399 -0.567
H -2.681 1.343 0.292
O 0.390 0.402 -0.620
H -0.079 -2.304 -1.071
H -2.502 -0.904 1.999
H 3.630 0.483 -1.881
H -1.761 1.310 2.578
N 3.488 -0.027 -1.023
N -1.103 2.663 0.152
H -0.829 -1.276 2.364
C -1.473 -0.694 1.709
C -1.276 -1.087 0.225
O 1.925 -1.228 -2.541
N -1.429 3.054 -1.187
H -0.145 1.013 1.950
H -1.470 4.063 -1.204
O 0.287 -2.837 0.893
C 1.036 -0.729 -0.123
C -1.051 0.232 -0.522
C 0.003 -1.860 -0.073

## NN[C@@H]1CC[C@@H]2[C@H](O)[C@H](S(N)(=O)=O)O[C@H]21, C7H15N3O4S

Rotational constants (GHz): 0.927, 0.409, 0.321

30
C7H15N3O4S
C 1.454 -0.766 -0.977
H 0.923 2.586 1.962
C -0.863 -0.253 1.803
H -0.244 -0.868 2.462
H -0.883 0.286 -0.272
C 0.958 0.786 0.709
H 1.526 1.586 -2.355
H 2.368 -1.349 -0.847
H -2.818 -0.181 1.294
H -2.196 -2.737 2.093
S 1.044 -1.032 -2.710
H 2.743 0.960 -0.565
O 1.032 -2.434 -2.964
C -0.185 -0.158 0.450
H -1.091 -1.208 -3.277
H 1.607 0.290 1.439
C 1.675 0.752 -0.626
H -1.624 -2.279 0.634
H -0.207 2.592 0.612
H -0.594 1.315 3.302
O 1.916 -0.161 -3.447
C -0.817 1.242 2.241
O 1.047 1.646 -1.520
N -2.343 -2.094 1.328
C 0.260 1.963 1.367
N -2.214 -0.771 1.853
O 0.440 -1.296 -0.142
N -0.501 -0.531 -2.819
H -0.610 0.424 -3.121
H -1.801 1.688 2.095